# Computed reaction thermochemistry (gas phase, 298.15 K, ±0.03 eV)

reaction: heat of reaction (eV) | Gibbs energy of reaction (eV)
COC(C)(O)OC(C)=O + water, O -> acetic acid, CC(=O)O + COC(C)(O)O: 0.074 | -0.017
COC(C)(O)OC(C)=O + methane, C -> ethane, CC + COC(C)(O)OC=O: 0.450 | 0.441
COC(C)(O)P(C)C -> C=C(OC)P(C)C + water, O: 0.524 | 0.030
COC(C)(O)P(C)C + chlorine, ClCl -> CP(C)C(C)(O)OCCl + hydrogen chloride, Cl: -1.373 | -1.335
COC(C)(O)S + chlorine, ClCl -> COC(O)(S)CCl + hydrogen chloride, Cl: -1.210 | -1.189
COC(C)(O)S(C)(=O)=O + chlorine, ClCl -> CC(O)(OCCl)S(C)(=O)=O + hydrogen chloride, Cl: -1.308 | -1.275
COC(C)(O)S(C)(=O)=O + chlorine, ClCl -> COC(O)(CCl)S(C)(=O)=O + hydrogen chloride, Cl: -1.137 | -1.098